Reaction enthalpies from bond strengths (computed, isolated molecules, 298.15 K, bond dissociation enthalpies in kcal/mol, from a machine-learned potential, ±0.5 kcal/mol)

COC(=O)C=CC1CCC1 + hydrogen, [H][H] -> O=C(O)C=CC1CCC1 + methane, C; broken O-C in COC(=O)C=CC1CCC1 87.4, H-H in hydrogen, [H][H] 104.1; formed O-H in O=C(O)C=CC1CCC1 109.3, C-H in methane, C 104.7; ΔH 191.5 - 214.0 = -22.5 kcal/mol